**Bond dissociation enthalpy by substituent (calculated, isolated molecules, 298.15 K, machine-learned potential, ±1.9 kJ/mol)**

substituent	molecule	product	bond dissociation enthalpy (kJ/mol)
carbamoyl	CCc1cc(C(N)=O)[nH]n1	CCc1[c]c(C(N)=O)[nH]n1 + [H]	499.8
ethyl	CCc1cc(CC)[nH]n1	CCc1[c]c(CC)[nH]n1 + [H]	501.7
methyl	CCc1cc(C)[nH]n1	CCc1[c]c(C)[nH]n1 + [H]	502.2
hydroxymethyl	CCc1cc(CO)[nH]n1	CCc1[c]c(CO)[nH]n1 + [H]	502.4
amino	CCc1cc(N)[nH]n1	CCc1[c]c(N)[nH]n1 + [H]	503.1
formyl	CCc1cc(C=O)[nH]n1	CCc1[c]c(C=O)[nH]n1 + [H]	504.2
ethynyl	C#Cc1cc(CC)n[nH]1	C#Cc1[c]c(CC)n[nH]1 + [H]	505.7
methoxycarbonyl	CCc1cc(C(=O)OC)[nH]n1	CCc1[c]c(C(=O)OC)[nH]n1 + [H]	505.9
carboxy	CCc1cc(C(=O)O)[nH]n1	CCc1[c]c(C(=O)O)[nH]n1 + [H]	506.2
bromo	CCc1cc(Br)[nH]n1	CCc1[c]c(Br)[nH]n1 + [H]	507.1
cyano	CCc1cc(C#N)[nH]n1	CCc1[c]c(C#N)[nH]n1 + [H]	507.5
fluoro	CCc1cc(F)[nH]n1	CCc1[c]c(F)[nH]n1 + [H]	508.6